## Electron affinities of radicals, computed (isolated molecules, 298.15 K, from a machine-learned potential, ±2 kJ/mol)

| radical | anion | electron affinity (kJ/mol) |
| --- | --- | --- |
| [O]CN1CCC(C2CC2)CC1 | [O-]CN1CCC(C2CC2)CC1 | 202.4 |